Computed dissociation curves of NCC[C@@H](F)S and tetrahydrofuran, C1CCOC1, C···O (gas phase, molecules kept rigid in the shapes that they have in contact, zero with the same shapes far apart, machine-learned potential, ±0.1 kcal/mol)

| distance (Å) | interaction energy (kcal/mol) |
| --- | --- |
| 2.81 | -2.8 |
| 3.01 | -5.6 |
| 3.21 | -6.3 |
| 3.41 | -5.9 |
| 3.61 | -5.2 |
| 3.91 | -4.0 |
| 4.21 | -3.0 |
| 4.71 | -1.8 |
| 5.21 | -1.1 |
| 6.21 | -0.5 |
| 7.21 | -0.2 |
| 9.21 | -0.1 |